Proton affinities (computed, gas phase, 298.15 K, ±0.5 kcal/mol)

**O=CCC(=O)CC(=O)O**

ion formed: atom, proton affinity (kcal/mol)
O=CCC(=O)CC(O)=[OH+]: O, 201.7
O=CCC(=[OH+])CC(=O)O: O, 201.5
O=C(O)CC(=O)CC=[OH+]: O, 198.7

**C1CNC2CSOC2C1**

C1C[NH2+]C2CSOC2C1: N, 224.7
C1CNC2C[SH+]OC2C1: S, 201.2
C1CNC2CS[OH+]C2C1: O, 192.9

**O=Cn1nnnc1NO**

O=Cn1nn[nH+]c1NO: N, 207.9
O=Cn1n[nH+]nc1NO: N, 200.7
O=Cn1[nH+]nnc1NO: N, 189.9
O=Cn1nnnc1[NH2+]O: N, 179.5
ONc1nnnn1C=[OH+]: O, 178.0

**C=C(C)C1OC1S**

C=C(C)C1OC1[SH2+]: S, 187.3

**COC1(C)CCCS1**

COC1(C)CCC[SH+]1: S, 206.8
C[OH+]C1(C)CCCS1: O, 201.6

**CC(=O)CCC#N**

CC(=O)CCC#[NH+]: N, 195.4
CC(=[OH+])CCC#N: O, 191.1

**O=C(CO)CO[N+](=O)[O-]**

O=[N+]([O-])OCC(=[OH+])CO: O, 189.0

**c1csc(C2CN2)c1**

c1csc(C2C[NH2+]2)c1: N, 221.4

**CCc1ncc(N)cn1**

CCc1ncc(N)c[nH+]1: N, 224.7
CCc1ncc([NH3+])cn1: N, 200.4

**O=C=CC=CCCO**

O=C=CC=CCC[OH2+]: O, 193.1
OCCC=CC=C=[OH+]: O, 165.4

**OC(Cl)CCCl**

[OH2+]C(Cl)CCCl: O, 183.5